Calculated bond lengths and angles (gas phase, atoms numbered as in the SMILES, hydrogens last)

CC(=O)[C@@H]1S[C@]1(N)F:

bond	length (Å)
C1-C2	1.499
C2=O3	1.211
C2-C4	1.510
C4-S5	1.834
S5-C6	1.784
C6-N7	1.401
C6-F8	1.380
C6-C4	1.482
C1-H9	1.090
C1-H10	1.085
C1-H11	1.087
C4-H12	1.082
N7-H13	1.012
N7-H14	1.010

angle	value (degrees)
C1-C2-O3	122.9
C1-C2-C4	120.3
O3-C2-C4	116.8
C2-C4-S5	121.0
C2-C4-C6	121.0
S5-C4-C6	64.0
C4-S5-C6	48.3
S5-C6-N7	119.1
S5-C6-F8	114.9
S5-C6-C4	67.6
N7-C6-F8	113.7
N7-C6-C4	118.9
F8-C6-C4	115.1

O=[N+]([O-])c1cccc(S(=O)(=O)NCF)c1:

bond	length (Å)
O1=N2	1.221
N2-O3	1.221
N2-C4	1.470
C4:C5	1.386
C5:C6	1.389
C6:C7	1.389
C7:C8	1.391
C8-S9	1.766
S9=O10	1.422
S9=O11	1.424
S9-N12	1.640
N12-C13	1.417
C13-F14	1.391
C8:C15	1.389
C15:C4	1.384
C5-H16	1.078
C6-H17	1.080
C7-H18	1.080
N12-H19	1.009
C13-H20	1.085
C13-H21	1.086
C15-H22	1.079

angle	value (degrees)
O1-N2-O3	125.2
O1-N2-C4	117.4
O3-N2-C4	117.4
N2-C4-C5	118.8
N2-C4-C15	118.5
C5-C4-C15	122.7
C4-C5-C6	118.6
C5-C6-C7	120.3
C6-C7-C8	119.4
C7-C8-S9	119.7
C7-C8-C15	121.5
S9-C8-C15	118.8
C8-S9-O10	107.2
C8-S9-O11	107.3